Calculated reaction energies (gas phase, 298.15 K, ±5 kJ/mol)

reaction	ΔH (kJ/mol)
CC(Cn1nccc1N)C(O)(C(F)=CN)N(O)c1nnn[nH]1 + Br (hydrogen bromide) -> CC(Cn1nccc1N)C(O)(C(F)C(N)Br)N(O)c1nnn[nH]1	0.2
CC(Cn1nccc1N)C(O)(C(F)=CN)N(O)c1nnn[nH]1 + O (water) -> CC(Cn1nccc1N)C(O)(C(F)C(N)O)N(O)c1nnn[nH]1	4.5
CC(Cn1nccc1N)C(O)(C(F)=CN)N(O)c1nnn[nH]1 -> CC(Cn1nccc1N)=C(C(F)=CN)N(O)c1nnn[nH]1 + O (water)	70.1
CC(Cn1nccc1N)C(O)(C(F)=CN)N(O)c1nnn[nH]1 + Cl (hydrogen chloride) -> CC(Cn1nccc1N)C(O)(C(F)C(N)Cl)N(O)c1nnn[nH]1	-26.3
CC(F)(CC=O)N1CCC(F)C(COc2cnc[nH]2)([N+](=O)[O-])C1 + ClCl (chlorine) -> CC(F)(CC=O)N1CCC(F)C(COc2cnc(Cl)[nH]2)([N+](=O)[O-])C1 + Cl (hydrogen chloride)	-123.4
CC(F)(CC=O)N1CCC(F)C(COc2cnc[nH]2)([N+](=O)[O-])C1 + NO (hydroxylamine) -> CC(F)(CC=NO)N1CCC(F)C(COc2cnc[nH]2)([N+](=O)[O-])C1 + O (water)	-67.1
CC(F)(CC=O)N1CCC(F)C(COc2cnc[nH]2)([N+](=O)[O-])C1 + ClCl (chlorine) -> CC(F)(CC=O)N1CCC(F)C(C(Cl)Oc2cnc[nH]2)([N+](=O)[O-])C1 + Cl (hydrogen chloride)	-109.0
CC(F)(CC=O)N1CCC(F)C(COc2cnc[nH]2)([N+](=O)[O-])C1 + OO (hydrogen peroxide) -> CC(F)(CC(=O)O)N1CCC(F)C(COc2cnc[nH]2)([N+](=O)[O-])C1 + O (water)	-358.6
CC(F)(COC(F)(F)F)c1ccncc1C(F)F + O[N+](=O)[O-] (nitric acid) -> CC(F)(COC(F)(F)F)c1ccnc([N+](=O)[O-])c1C(F)F + O (water)	-90.2
CC(F)(COC(F)(F)F)c1ccncc1C(F)F + C (methane) -> Cc1cnccc1C(C)(F)COC(F)(F)F + FCF	18.0
CC(F)(COC(F)(F)F)c1ccncc1C(F)F + ClCl (chlorine) -> CC(F)(COC(F)(F)F)c1cc(Cl)ncc1C(F)F + Cl (hydrogen chloride)	-125.5
CC(F)(COC(F)(F)F)c1ccncc1C(F)F + ClCl (chlorine) -> CC(F)(COC(F)(F)F)c1ccncc1C(F)(F)Cl + Cl (hydrogen chloride)	-107.3
CC(F)(F)C1CCCC1 + ClCl (chlorine) -> CC(F)(F)C1(Cl)CCCC1 + Cl (hydrogen chloride)	-128.8
CC(F)(F)C1CCCC1 + C (methane) -> CC(F)F + CC1CCCC1 (methylcyclopentane)	36.4
CC(F)(F)C1CCCC1 + ClCl (chlorine) -> FC(F)(CCl)C1CCCC1 + Cl (hydrogen chloride)	-104.5